Enthalpies of isomers (computed, isolated molecules, 298.15 K)

C12H13F3O2 (±3 kJ/mol):

isomer,relative enthalpy (kJ/mol)
O=C(CCCO)Cc1ccc(C(F)(F)F)cc1,0.0
COCCC(=O)Cc1ccc(C(F)(F)F)cc1,46.3

C14H28Si (±1 kJ/mol):

isomer,relative enthalpy (kJ/mol)
CC[Si](C)(C)[C@H]1CCC[C@H]2CCCC[C@@H]21,0.0
CC[Si](C)(C)[C@H]1CCC[C@@H]2CCCC[C@H]21,7.5
CC[Si](C)(C)[C@H]1CCC[C@H]2CCCC[C@H]21,8.9
CC[Si](C)(C)[C@H]1CCC[C@@H]2CCCC[C@@H]21,26.0

C14H14O3 (±3 kJ/mol):

isomer,relative enthalpy (kJ/mol)
C=C/C=C(\CC(=O)O)C(=O)Cc1ccccc1,0.0
Cc1ccc(CC(=O)OCc2ccco2)cc1,0.4
C=C/C=C(\Cc1ccccc1)C(=O)OC(C)=O,4.4
C=C/C=C(\OC(C)=O)C(=O)Cc1ccccc1,37.5
C=C/C=C(\C(=O)Cc1ccccc1)C(=O)OC,53.5
c1ccc(OCOCOc2ccccc2)cc1,60.5
CC#CCC(=O)OC(=O)Cc1ccc(C)cc1,65.8
C#CCCC(=O)OC(=O)CCc1ccccc1,81.7

C7H13NO2 (±0.8 kJ/mol):

isomer,relative enthalpy (kJ/mol)
N[C@](O)(CC1CC1)[C@H]1CO1,0.0
N[C@](O)(CC1CC1)[C@@H]1CO1,0.6

C11H15NOS (±3 kJ/mol):

isomer,relative enthalpy (kJ/mol)
CCCC(=O)Nc1cccc(SC)c1,0.0
CSCN(C=O)Cc1ccc(C)cc1,37.2
CN(Cc1cccs1)C(=O)CC1CC1,143.3

C4H6N4O3 (±2 kJ/mol):

isomer,relative enthalpy (kJ/mol)
Cc1noc(N(O)/C=N\O)n1,0.0
O=[N+]([O-])CNCc1cnno1,37.1
C[C@H](N)c1nnoc1[N+](=O)[O-],64.2

C4H6N2O4 (±1.9 kJ/mol):

isomer,relative enthalpy (kJ/mol)
O=CNC(=O)NCC(=O)O,0.0
COC(=O)NC(=O)NC=O,11.0
CC(=O)ONC(=O)NC=O,180.6
O=C1N[C@H]([N+](=O)[O-])[C@H]1CO,443.8
O=C1C[C@H]([N+](=O)[O-])CN1O,517.9

C10H14N2O3S (±3 kJ/mol):

isomer,relative enthalpy (kJ/mol)
NC(=O)CS(=O)(=O)NCCc1ccccc1,0.0
CS(=O)(=O)CNC(=O)Cc1ccc(N)cc1,9.9
CCc1cccc(S(=O)(=O)NCC(N)=O)c1,10.7
CS(=O)(=O)CC(=O)Nc1cccc(CN)c1,33.5
CC(=O)Nc1cccc(NCS(C)(=O)=O)c1,36.3
C[C@H]1C[C@H](O)N[C@@H]1S(=O)(=O)c1ccccn1,94.3
CC[C@](C)(CC#N)c1cocc1S(N)(=O)=O,138.4
O=S(=O)(c1ccncn1)[C@H]1CCCCCO1,161.8